Electron affinities of radicals, computed (isolated molecules, 298.15 K, from a machine-learned potential, ±0.02 eV):

| radical | anion | electron affinity (eV) |
| --- | --- | --- |
| COC(=O)C1CCCC(OC)[N]1 | COC(=O)C1CCCC(OC)[N-]1 | 1.537 |
| [CH2]C(=O)c1nc2ccc(F)cc2[nH]1 | [CH2-]C(=O)c1nc2ccc(F)cc2[nH]1 | 2.554 |
| CC(=O)C1=Nc2ccc(F)cc2[N]1 | CC(=O)c1nc2ccc(F)cc2[n-]1 | 3.701 |